Calculated conformers (isolated molecules, atoms numbered as in the SMILES, hydrogens last, from a machine-learned potential, ±0.4 kJ/mol):

**C/N=C(/CCCl)[N+](=O)[O-]**

conformer  shape                                                  energy above the lowest (kJ/mol)
1          N2-C3-C4-C5 128°; C3-C4-C5-Cl6 -61°; N2-C3-N7-O8 -50°  0.00
2          N2-C3-C4-C5 19°; C3-C4-C5-Cl6 71°; N2-C3-N7-O8 126°    0.18
3          N2-C3-C4-C5 -87°; C3-C4-C5-Cl6 178°; N2-C3-N7-O8 122°  2.08

**C/N=C(\CCCl)[N+](=O)[O-]**

conformer  shape                                                   energy above the lowest (kJ/mol)
1          N2-C3-C4-C5 112°; C3-C4-C5-Cl6 -60°; N2-C3-N7-O8 167°   0.00
2          N2-C3-C4-C5 87°; C3-C4-C5-Cl6 -175°; N2-C3-N7-O8 -152°  1.66
3          N2-C3-C4-C5 -90°; C3-C4-C5-Cl6 175°; N2-C3-N7-O8 154°   4.16
4          N2-C3-C4-C5 87°; C3-C4-C5-Cl6 62°; N2-C3-N7-O8 -35°     10.58

**C/N=C(/CCCl)c1ccc(N)cc1**

conformer  shape                                                                       energy above the lowest (kJ/mol)
1          N2-C3-C4-C5 -3°; C3-C4-C5-Cl6 -179°; N2-C3-C7-C8 -56°; C9-C10-N11-H23 27°   0.00
2          N2-C3-C4-C5 45°; C3-C4-C5-Cl6 69°; N2-C3-C7-C8 -127°; C9-C10-N11-H23 157°   1.81
3          N2-C3-C4-C5 125°; C3-C4-C5-Cl6 -60°; N2-C3-C7-C8 120°; C9-C10-N11-H23 157°  2.09
4          N2-C3-C4-C5 110°; C3-C4-C5-Cl6 176°; N2-C3-C7-C8 127°; C9-C10-N11-H23 25°   3.21
5          N2-C3-C4-C5 -56°; C3-C4-C5-Cl6 -64°; N2-C3-C7-C8 54°; C9-C10-N11-H23 -26°   5.53

**C/N=C(\CCCl)c1ccc(N)cc1**

conformer  shape                                                                        energy above the lowest (kJ/mol)
1          N2-C3-C4-C5 -95°; C3-C4-C5-Cl6 -179°; N2-C3-C7-C8 -2°; C9-C10-N11-H23 -26°   0.00
2          N2-C3-C4-C5 92°; C3-C4-C5-Cl6 177°; N2-C3-C7-C8 -174°; C9-C10-N11-H23 25°    0.36
3          N2-C3-C4-C5 114°; C3-C4-C5-Cl6 -63°; N2-C3-C7-C8 -21°; C9-C10-N11-H23 -157°  2.70
4          N2-C3-C4-C5 82°; C3-C4-C5-Cl6 70°; N2-C3-C7-C8 -180°; C9-C10-N11-H23 -156°   9.78

**C/N=C(\CCF)C(C)C**

conformer  shape                                                 energy above the lowest (kJ/mol)
1          N2-C3-C4-C5 82°; C3-C4-C5-F6 176°; N2-C3-C7-C8 -21°   0.00
2          N2-C3-C4-C5 85°; C3-C4-C5-F6 64°; N2-C3-C7-C8 -22°    2.96
3          N2-C3-C4-C5 105°; C3-C4-C5-F6 -58°; N2-C3-C7-C8 150°  9.93

**C/N=C(/CCF)C1CCC1**

conformer  shape                                                 energy above the lowest (kJ/mol)
1          N2-C3-C4-C5 5°; C3-C4-C5-F6 179°; N2-C3-C7-C8 172°    0.00
2          N2-C3-C4-C5 77°; C3-C4-C5-F6 62°; N2-C3-C7-C8 -63°    2.29
3          N2-C3-C4-C5 92°; C3-C4-C5-F6 62°; N2-C3-C7-C8 161°    4.14
4          N2-C3-C4-C5 118°; C3-C4-C5-F6 -59°; N2-C3-C7-C8 165°  8.06
5          N2-C3-C4-C5 -82°; C3-C4-C5-F6 -63°; N2-C3-C7-C8 -83°  10.16